Calculated heats of reaction (isolated molecules, 298.15 K, machine-learned potential, ±3 kJ/mol):

reaction                                                                                                       type                                                   ΔH (kJ/mol)  ΔG (kJ/mol)
O=C(O)CC#CC[N+](=O)[O-] + hydrogen ([H][H]) → O=C(O)CC=CC[N+](=O)[O-]                                          hydrogenation of the C#C bond to C=C                   -186.6       -147.9
O=C(O)CC#CC[N+](=O)[O-] + chlorine (ClCl) → O=C(O)CC#CC(Cl)[N+](=O)[O-] + hydrogen chloride (Cl)               chlorination of a saturated carbon                     -90.0        -87.5
O=C(O)CC#CC[N+](=O)[O-] → CC#CC[N+](=O)[O-] + carbon dioxide (O=C=O)                                           loss of carbon dioxide                                 -43.0        -89.3
O=C(O)CC#CC[N+](=O)[O-] + 3 hydrogen ([H][H]) → NCC#CCC(=O)O + 2 water (O)                                     reduction of the nitro group with hydrogen             -447.4       -434.2
O=CCC#CCC(F)(F)F + chlorine (ClCl) → O=CC(Cl)C#CCC(F)(F)F + hydrogen chloride (Cl)                             chlorination of a saturated carbon                     -100.9       -97.3
O=CCC#CCC(F)(F)F + hydroxylamine (NO) → ON=CCC#CCC(F)(F)F + water (O)                                          oxime formation                                        -54.8        -47.2
O=CCC#CCC(F)(F)F + water (O) → OC(O)CC#CCC(F)(F)F                                                              hydration of the carbonyl group                        -39.6        11.2
O=CCC#CCC(F)(F)F + methanol (CO) → COC(O)CC#CCC(F)(F)F                                                         addition of methanol to the carbonyl group             -59.4        -2.5
O=CCC#CCC1CC1 + methylamine (CN) → CN=CCC#CCC1CC1 + water (O)                                                  imine formation with methylamine                       -22.0        -15.0
O=CCC#CCC1CC1 + chlorine (ClCl) → O=CCC#CCC1CC1Cl + hydrogen chloride (Cl)                                     chlorination of a saturated carbon                     -119.7       -115.6
O=CCC#CCC1CC1 + hydrogen ([H][H]) → OCCC#CCC1CC1                                                               hydrogenation of the C=O bond                          -81.8        -42.4
O=CCC#CCC1CC1 + hydrogen peroxide (OO) → O=C(O)CC#CCC1CC1 + water (O)                                          oxidation of the C(=O)-H group with hydrogen peroxide  -368.0       -360.5
O=CCC#CCC=O + methylamine (CN) → CN=CCC#CCC=O + water (O)                                                      imine formation with methylamine                       -23.4        -18.4
O=CCC#CCC=O + hydroxylamine (NO) → O=CCC#CCC=NO + water (O)                                                    oxime formation                                        -54.8        -49.3
O=CCC#CCC=O + methane (C) → formaldehyde (C=O) + CCC#CCC=O                                                     exchange of groups with methane                        35.9         30.4
O=CCC#CCC=O + chlorine (ClCl) → O=CCC#CC(Cl)C=O + hydrogen chloride (Cl)                                       chlorination of a saturated carbon                     -102.0       -100.9
O=CCC#CCO + hydrogen ([H][H]) → O=CCC=CCO                                                                      hydrogenation of the C#C bond to C=C                   -175.7       -134.8
O=CCC#CCO + hydrogen peroxide (OO) → O=C(O)CC#CCO + water (O)                                                  oxidation of the C(=O)-H group with hydrogen peroxide  -367.4       -360.7
O=CCC#CCO + methylamine (CN) → CN=CCC#CCO + water (O)                                                          imine formation with methylamine                       -23.0        -16.5
O=CCC#CCO + methanol (CO) → COC(O)CC#CCO                                                                       addition of methanol to the carbonyl group             -58.8        -3.3
O=CCC#CCS + methane (C) → formaldehyde (C=O) + CCC#CCS                                                         exchange of groups with methane                        37.4         33.5
O=CCC#CCS + hydrogen peroxide (OO) → O=C(O)CC#CCS + water (O)                                                  oxidation of the C(=O)-H group with hydrogen peroxide  -366.6       -359.5
O=CCC#CCS + water (O) → OC(O)CC#CCS                                                                            hydration of the carbonyl group                        -39.7        10.6
O=CCC#CCS + methylamine (CN) → CN=CCC#CCS + water (O)                                                          imine formation with methylamine                       -22.9        -16.2
O=CCC#CCc1ccccc1 + chlorine (ClCl) → O=CCC#CC(Cl)c1ccccc1 + hydrogen chloride (Cl)                             chlorination of a saturated carbon                     -112.7       -108.2
O=CCC#CCc1ccccc1 + hydrogen ([H][H]) → O=CCC=CCc1ccccc1                                                        hydrogenation of the C#C bond to C=C                   -171.5       -131.2
O=CCC#CCc1ccccc1 + water (O) → OC(O)CC#CCc1ccccc1                                                              hydration of the carbonyl group                        -39.5        11.8
O=CCC#CCc1ccccc1 + nitric acid (O[N+](=O)[O-]) → O=CCC#CCc1ccccc1[N+](=O)[O-] + water (O)                      nitration of the aromatic ring with nitric acid        -124.3       -114.2
O=[N+]([O-])CC#CCBr + chlorine (ClCl) → O=[N+]([O-])CC#CC(Cl)Br + hydrogen chloride (Cl)                       chlorination of a saturated carbon                     -93.6        -90.8
O=[N+]([O-])CC#CCBr + 3 hydrogen ([H][H]) → NCC#CCBr + 2 water (O)                                             reduction of the nitro group with hydrogen             -452.1       -438.9
O=[N+]([O-])CC#CCBr + chlorine (ClCl) → O=[N+]([O-])C(Cl)C#CCBr + hydrogen chloride (Cl)                       chlorination of a saturated carbon                     -91.7        -89.2
O=[N+]([O-])CC#CCBr + ammonia (N) → NCC#CC[N+](=O)[O-] + hydrogen bromide (Br)                                 exchange of bromine for amino                          9.7          11.4
O=[N+]([O-])CC#CCC1CC1 + chlorine (ClCl) → O=[N+]([O-])C(Cl)C#CCC1CC1 + hydrogen chloride (Cl)                 chlorination of a saturated carbon                     -95.4        -92.7
O=[N+]([O-])CC#CCC1CC1 + chlorine (ClCl) → O=[N+]([O-])CC#CCC1CC1Cl + hydrogen chloride (Cl)                   chlorination of a saturated carbon                     -121.2       -118.7
O=[N+]([O-])CC#CCC1CC1 + hydrogen ([H][H]) → O=[N+]([O-])CC=CCC1CC1                                            hydrogenation of the C#C bond to C=C                   -179.8       -141.4
O=[N+]([O-])CC#CCC1CC1 + hydrogen ([H][H]) → CCCCC#CC[N+](=O)[O-]                                              opening of the three-membered ring with hydrogen       -156.3       -124.3
O=[N+]([O-])CC#CCCO + methane (C) → CCC#CC[N+](=O)[O-] + methanol (CO)                                         exchange of groups with methane                        32.6         21.2
O=[N+]([O-])CC#CCCO + methane (C) → CC#CCCO + nitromethane (C[N+](=O)[O-])                                     exchange of groups with methane                        0.5          -13.6
O=[N+]([O-])CC#CCCO + 3 hydrogen ([H][H]) → NCC#CCCO + 2 water (O)                                             reduction of the nitro group with hydrogen             -440.9       -428.6
O=[N+]([O-])CC#CCCO + chlorine (ClCl) → O=[N+]([O-])CC#CCC(O)Cl + hydrogen chloride (Cl)                       chlorination of a saturated carbon                     -139.5       -135.5
O=[N+]([O-])CC#CCCc1ccccc1 + chlorine (ClCl) → O=[N+]([O-])CC#CCCc1cccc(Cl)c1 + hydrogen chloride (Cl)         chlorination of the aromatic ring                      -124.6       -121.4
O=[N+]([O-])CC#CCCc1ccccc1 + nitric acid (O[N+](=O)[O-]) → O=[N+]([O-])CC#CCCc1ccccc1[N+](=O)[O-] + water (O)  nitration of the aromatic ring with nitric acid        -123.8       -115.0
O=[N+]([O-])CC#CCCc1ccccc1 + 3 hydrogen ([H][H]) → NCC#CCCc1ccccc1 + 2 water (O)                               reduction of the nitro group with hydrogen             -441.9       -430.2
O=[N+]([O-])CC#CCCc1ccccc1 + methane (C) → CC#CCCc1ccccc1 + nitromethane (C[N+](=O)[O-])                       exchange of groups with methane                        1.7          -16.2
O=[N+]([O-])CC#CC[N+](=O)[O-] + hydrogen ([H][H]) → O=[N+]([O-])CC=CC[N+](=O)[O-]                              hydrogenation of the C#C bond to C=C                   -192.6       -155.3
O=[N+]([O-])CC#CC[N+](=O)[O-] + methane (C) → C#CC[N+](=O)[O-] + CC[N+](=O)[O-]                                exchange of groups with methane                        5.2          -4.0
O=[N+]([O-])CC#CC[N+](=O)[O-] + methane (C) → CC#CC[N+](=O)[O-] + nitromethane (C[N+](=O)[O-])                 exchange of groups with methane                        -9.6         -24.5
O=[N+]([O-])CC#CC[N+](=O)[O-] + 3 hydrogen ([H][H]) → NCC#CC[N+](=O)[O-] + 2 water (O)                         reduction of the nitro group with hydrogen             -450.0       -438.3